## Computed effects of one substituent (isolated molecules, 298.15 K, ±2 kJ/mol)

### Bond dissociation enthalpy

substituent	molecule	product	bond dissociation enthalpy (kJ/mol)
trimethylsilyl	C=CC(OC(=O)CC(F)F)[Si](C)(C)C	C=CC([O])[Si](C)(C)C + O=[C]CC(F)F	378
fluoro	C=CC(F)OC(=O)CC(F)F	C=CC([O])F + O=[C]CC(F)F	407
trifluoromethoxy	C=CC(OC(=O)CC(F)F)OC(F)(F)F	C=CC([O])OC(F)(F)F + O=[C]CC(F)F	413
H	C=CCOC(=O)CC(F)F	C=CC[O] + O=[C]CC(F)F	425
trifluoromethyl	C=CC(OC(=O)CC(F)F)C(F)(F)F	C=CC([O])C(F)(F)F + O=[C]CC(F)F	428
chloromethyl	C=CC(CCl)OC(=O)CC(F)F	C=CC([O])CCl + O=[C]CC(F)F	430
amino	C=CC(N)OC(=O)CC(F)F	C=CC(N)[O] + O=[C]CC(F)F	431

### Deprotonation enthalpy

substituent	molecule	product	deprotonation enthalpy (kJ/mol)
nitro	NCC(N)C[N+](=O)[O-]	NCC(N)[CH-][N+](=O)[O-]	1469
formyl	NCC(N)CC=O	NCC(N)[CH-]C=O	1503
acetyl	CC(=O)CC(N)CN	CC(=O)[CH-]C(N)CN	1507
carboxy	NCC(N)CC(=O)O	NCC(N)[CH-]C(=O)O	1522
methylsulfonyl	CS(=O)(=O)CC(N)CN	CS(=O)(=O)[CH-]C(N)CN	1522
methoxycarbonyl	COC(=O)CC(N)CN	COC(=O)[CH-]C(N)CN	1528
cyano	N#CCC(N)CN	N#C[CH-]C(N)CN	1541
carbamoyl	NCC(N)CC(N)=O	NCC(N)[CH-]C(N)=O	1548

### Hydrolysis of the C(=O)-N bond with O

substituent	molecule	product	reaction enthalpy (kJ/mol)
fluoro	CS(=O)(=O)COC(=O)NCF	CS(=O)(=O)COC(=O)O + NCF	24
chloro	CS(=O)(=O)COC(=O)NCCl	CS(=O)(=O)COC(=O)O + NCCl	25
bromo	CS(=O)(=O)COC(=O)NCBr	CS(=O)(=O)COC(=O)O + NCBr	26
cyano	CS(=O)(=O)COC(=O)NCC#N	CS(=O)(=O)COC(=O)O + N#CCN	28
trifluoromethyl	CS(=O)(=O)COC(=O)NCC(F)(F)F	CS(=O)(=O)COC(=O)O + NCC(F)(F)F	31
nitro	CS(=O)(=O)COC(=O)NC[N+](=O)[O-]	CS(=O)(=O)COC(=O)O + NC[N+](=O)[O-]	35
ethynyl	C#CCNC(=O)OCS(C)(=O)=O	C#CCN + CS(=O)(=O)COC(=O)O	37
methoxy	COCNC(=O)OCS(C)(=O)=O	COCN + CS(=O)(=O)COC(=O)O	37
mercapto	CS(=O)(=O)COC(=O)NCS	CS(=O)(=O)COC(=O)O + NCS	38
acetoxy	CC(=O)OCNC(=O)OCS(C)(=O)=O	CC(=O)OCN + CS(=O)(=O)COC(=O)O	39
carboxy	CS(=O)(=O)COC(=O)NCC(=O)O	CS(=O)(=O)COC(=O)O + NCC(=O)O	42
formyl	CS(=O)(=O)COC(=O)NCC=O	CS(=O)(=O)COC(=O)O + NCC=O	42
methylsulfonyl	CS(=O)(=O)CNC(=O)OCS(C)(=O)=O	CS(=O)(=O)CN + CS(=O)(=O)COC(=O)O	43
vinyl	C=CCNC(=O)OCS(C)(=O)=O	C=CCN + CS(=O)(=O)COC(=O)O	44
hydroxy	CS(=O)(=O)COC(=O)NCO	CS(=O)(=O)COC(=O)O + NCO	45
methylthio	CSCNC(=O)OCS(C)(=O)=O	CS(=O)(=O)COC(=O)O + CSCN	46
H	CNC(=O)OCS(C)(=O)=O	CN + CS(=O)(=O)COC(=O)O	46
acetyl	CC(=O)CNC(=O)OCS(C)(=O)=O	CC(=O)CN + CS(=O)(=O)COC(=O)O	47
dimethylamino	CN(C)CNC(=O)OCS(C)(=O)=O	CN(C)CN + CS(=O)(=O)COC(=O)O	47
amino	CS(=O)(=O)COC(=O)NCN	CS(=O)(=O)COC(=O)O + NCN	47
methoxycarbonyl	COC(=O)CNC(=O)OCS(C)(=O)=O	COC(=O)CN + CS(=O)(=O)COC(=O)O	47
hydroxymethyl	CS(=O)(=O)COC(=O)NCCO	CS(=O)(=O)COC(=O)O + NCCO	48
methyl	CCNC(=O)OCS(C)(=O)=O	CCN + CS(=O)(=O)COC(=O)O	48
aminomethyl	CS(=O)(=O)COC(=O)NCCN	CS(=O)(=O)COC(=O)O + NCCN	48
phenyl	CS(=O)(=O)COC(=O)NCc1ccccc1	CS(=O)(=O)COC(=O)O + NCc1ccccc1	49
ethyl	CCCNC(=O)OCS(C)(=O)=O	CCCN + CS(=O)(=O)COC(=O)O	49
isopropyl	CC(C)CNC(=O)OCS(C)(=O)=O	CC(C)CN + CS(=O)(=O)COC(=O)O	49
cyclopropyl	CS(=O)(=O)COC(=O)NCC1CC1	CS(=O)(=O)COC(=O)O + NCC1CC1	49
benzyl	CS(=O)(=O)COC(=O)NCCc1ccccc1	CS(=O)(=O)COC(=O)O + NCCc1ccccc1	50
tert-butyl	CC(C)(C)CNC(=O)OCS(C)(=O)=O	CC(C)(C)CN + CS(=O)(=O)COC(=O)O	52